**Bond strengths (calculated, gas phase, 298.15 K, some bonds left out, ±0.02 eV)**

C=CC(N)N=C=O

| bond | radicals formed | bond dissociation enthalpy (eV) |
| --- | --- | --- |
| C-N | C=C[CH]N=C=O + [NH2] (amino radical) | 3.049 |
| C-N | C=C[CH]N + [N]=C=O | 3.162 |
| C-H | C=C[C](N)N=C=O + [H] (hydrogen atom) | 3.302 |
| C-C | [CH]=C (vinyl radical) + N[CH]N=C=O | 3.975 |
| N-H | C=CC([NH])N=C=O + [H] (hydrogen atom) | 4.457 |
| C-H | C=[C]C(N)N=C=O + [H] (hydrogen atom) | 4.779 |
| C-H | [CH]=CC(N)N=C=O + [H] (hydrogen atom) | 4.822 |

COC(=O)c1ccc2c(S)c[nH]c2c1

| bond | radicals formed | bond dissociation enthalpy (eV) |
| --- | --- | --- |
| S-H | COC(=O)c1ccc2c([S])c[nH]c2c1 + [H] (hydrogen atom) | 3.261 |
| C-O | [CH3] (methyl radical) + [O]C(=O)c1ccc2c(S)c[nH]c2c1 | 3.778 |
| N-H | COC(=O)c1ccc2c(c1)[N]C=C2S + [H] (hydrogen atom) | 3.803 |
| C-S | COC(=O)c1ccc2[c]c[nH]c2c1 + [SH] (sulfanyl radical) | 4.137 |
| C-H | [CH2]OC(=O)c1ccc2c(S)c[nH]c2c1 + [H] (hydrogen atom) | 4.295 |
| C-O | C[O] (methoxy radical) + O=[C]c1ccc2c(S)c[nH]c2c1 | 4.352 |
| C-C | CO[C]=O + Sc1c[nH]c2c[c]ccc12 | 4.729 |
| C-H | COC(=O)c1[c]cc2c(S)c[nH]c2c1 + [H] (hydrogen atom) | 4.944 |
| C-H | COC(=O)c1c[c]c2c(S)c[nH]c2c1 + [H] (hydrogen atom) | 4.954 |
| C-H | COC(=O)c1[c]c2[nH]cc(S)c2cc1 + [H] (hydrogen atom) | 4.975 |
| C-H | COC(=O)c1ccc2c(S)[c][nH]c2c1 + [H] (hydrogen atom) | 5.210 |

C#CC1CC(N(C)C)OC1=O

| bond | radicals formed | bond dissociation enthalpy (eV) |
| --- | --- | --- |
| C-N | C#CC1CC([N]C)OC1=O + [CH3] (methyl radical) | 3.519 |
| C-H | C#C[C]1CC(N(C)C)OC1=O + [H] (hydrogen atom) | 3.578 |
| C-N | C#CC1C[CH]OC1=O + C[N]C | 3.622 |
| C-H | C#CC1C[C](N(C)C)OC1=O + [H] (hydrogen atom) | 4.084 |
| C-H | C#CC1CC(N([CH2])C)OC1=O + [H] (hydrogen atom) | 4.109 |
| C-H | C#CC1[CH]C(N(C)C)OC1=O + [H] (hydrogen atom) | 4.302 |
| C-C | [C]#C + CN(C)C1C[CH]C(=O)O1 | 5.030 |
| C-H | [C]#CC1CC(N(C)C)OC1=O + [H] (hydrogen atom) | 5.801 |

CS(=O)CC(S)CC=O

| bond | radicals formed | bond dissociation enthalpy (eV) |
| --- | --- | --- |
| C-S | C[S]=O + [CH2]C(S)CC=O | 2.355 |
| C-S | [CH3] (methyl radical) + O=CCC(S)C[S]=O | 2.376 |
| C-S | CS(=O)C[CH]CC=O + [SH] (sulfanyl radical) | 3.085 |
| C-C | CS(=O)C[CH]S + [CH2]C=O | 3.243 |
| C-C | [CH2]C(S)CS(C)=O + [CH]=O (formyl radical) | 3.616 |
| C-C | [CH2]S(C)=O + O=CC[CH]S | 3.643 |
| S-H | CS(=O)CC([S])CC=O + [H] (hydrogen atom) | 3.799 |
| C-H | CS(=O)CC(S)C[C]=O + [H] (hydrogen atom) | 3.902 |
| C-H | CS(=O)C[C](S)CC=O + [H] (hydrogen atom) | 3.902 |
| C-H | CS(=O)CC(S)[CH]C=O + [H] (hydrogen atom) | 3.938 |
| C-H | CS(=O)[CH]C(S)CC=O + [H] (hydrogen atom) | 4.226 |
| C-H | [CH2]S(=O)CC(S)CC=O + [H] (hydrogen atom) | 4.416 |

O=C1NC(C(F)(F)F)C1B(O)O

| bond | radicals formed | bond dissociation enthalpy (eV) |
| --- | --- | --- |
| C-H | O=C1NC(C(F)(F)F)[C]1B(O)O + [H] (hydrogen atom) | 4.215 |
| C-C | O=C1N[CH]C1B(O)O + F[C](F)F | 4.262 |
| C-H | O=C1N[C](C(F)(F)F)C1B(O)O + [H] (hydrogen atom) | 4.344 |
| C-B | O=C1[CH]C(C(F)(F)F)N1 + O[B]O | 4.721 |
| N-H | O=C1[N]C(C(F)(F)F)C1B(O)O + [H] (hydrogen atom) | 4.824 |
| O-H | [O]B(O)C1C(=O)NC1C(F)(F)F + [H] (hydrogen atom) | 5.069 |
| C-F | O=C1NC([C](F)F)C1B(O)O + [F] (fluorine atom) | 5.511 |
| B-O | O=C1NC(C(F)(F)F)C1[B]O + [OH] (hydroxyl radical) | 6.555 |

CSCNC(=O)CF

| bond | radicals formed | bond dissociation enthalpy (eV) |
| --- | --- | --- |
| C-S | C[S] + [CH2]NC(=O)CF | 2.918 |
| C-S | [CH3] (methyl radical) + O=C(CF)NC[S] | 3.265 |
| C-C | CSCN[C]=O + [CH2]F | 3.864 |
| C-H | CS[CH]NC(=O)CF + [H] (hydrogen atom) | 3.972 |
| C-N | [CH2]SC + [NH]C(=O)CF | 4.042 |
| C-H | [CH2]SCNC(=O)CF + [H] (hydrogen atom) | 4.098 |
| C-H | CSCNC(=O)[CH]F + [H] (hydrogen atom) | 4.135 |
| C-N | CSC[NH] + O=[C]CF | 4.344 |
| C-F | [CH2]C(=O)NCSC + [F] (fluorine atom) | 4.696 |
| N-H | CSC[N]C(=O)CF + [H] (hydrogen atom) | 4.844 |

NC(=O)c1cccc2cc(S)[nH]c12

| bond | radicals formed | bond dissociation enthalpy (eV) |
| --- | --- | --- |
| S-H | NC(=O)c1cccc2cc([S])[nH]c12 + [H] (hydrogen atom) | 3.184 |
| N-H | NC(=O)c1cccc2c1[N]C(S)=C2 + [H] (hydrogen atom) | 3.866 |
| C-S | NC(=O)c1cccc2c[c][nH]c12 + [SH] (sulfanyl radical) | 4.090 |
| N-H | [NH]C(=O)c1cccc2cc(S)[nH]c12 + [H] (hydrogen atom) | 4.811 |
| C-H | NC(=O)c1[c]ccc2cc(S)[nH]c12 + [H] (hydrogen atom) | 4.820 |
| C-H | NC(=O)c1cc[c]c2cc(S)[nH]c12 + [H] (hydrogen atom) | 4.910 |
| C-H | NC(=O)c1c[c]cc2cc(S)[nH]c12 + [H] (hydrogen atom) | 4.915 |
| C-H | NC(=O)c1cccc2[c]c(S)[nH]c12 + [H] (hydrogen atom) | 5.230 |

Cc1nnn([Si](C)(C)C(C#N)[Si](C)(C)CBr)n1

| bond | radicals formed | bond dissociation enthalpy (eV) |
| --- | --- | --- |
| C-Br | [CH2][Si](C)(C)C(C#N)[Si](C)(C)n1nnc(C)n1 + [Br] (bromine atom) | 3.012 |
| C-Si | Cc1nnn([Si](C)C)n1 + C[Si](C)([CH]C#N)CBr | 3.870 |
| C-H | Cc1nnn([Si](C)(C)[C](C#N)[Si](C)(C)CBr)n1 + [H] (hydrogen atom) | 3.930 |
| C-Si | Cc1nnn([Si](C)(C)C(C#N)[Si](C)C)n1 + [CH2]Br | 3.992 |
| C-Si | Cc1nnn([Si](C)(C)C(C#N)[Si](C)CBr)n1 + [CH3] (methyl radical) | 4.050 |
| C-H | [CH2]c1nnn([Si](C)(C)C(C#N)[Si](C)(C)CBr)n1 + [H] (hydrogen atom) | 4.067 |
| C-H | Cc1nnn([Si](C)(C)C(C#N)[Si](C)(C)[CH]Br)n1 + [H] (hydrogen atom) | 4.124 |
| C-Si | Cc1nnn([Si](C)C(C#N)[Si](C)(C)CBr)n1 + [CH3] (methyl radical) | 4.221 |
| C-H | [CH2][Si](C)(CBr)C(C#N)[Si](C)(C)n1nnc(C)n1 + [H] (hydrogen atom) | 4.412 |
| C-H | [CH2][Si](C)(C(C#N)[Si](C)(C)CBr)n1nnc(C)n1 + [H] (hydrogen atom) | 4.414 |
| C-C | [CH3] (methyl radical) + C[Si](C)(CBr)C(C#N)[Si](C)(C)n1n[c]nn1 | 5.003 |
| N-Si | CC1=N[N]N=N1 + C[Si](C)C(C#N)[Si](C)(C)CBr | 5.129 |
| C-C | Cc1nnn([Si](C)(C)[CH][Si](C)(C)CBr)n1 + [C]#N | 5.186 |